## Isomers, calculated (isolated molecules, 298.15 K)

### C8H6N4S (±0.6 kcal/mol)

isomer                  ΔH relative to the lowest isomer listed (kcal/mol)
c1ccc(/N=N/c2nncs2)cc1  39.6
C(=C\c1nncs1)/c1ccncn1  20.1
C(=C\c1cnsn1)/c1cnccn1  11.3
c1cc(Sc2cnccn2)ncn1     9.0
C(=N\c1ncccn1)/c1nccs1  6.0
N#Cc1nc2cnc(CN)cc2s1    0.0

### C14H24O3S3 (±0.3 kcal/mol)

isomer                                                ΔH relative to the lowest isomer listed (kcal/mol)
CO[C@@H]1[C@H]2SCCC[C@@H]2SC[C@@H]1S(=O)(=O)C1CCCC1   2.7
CO[C@@H]1[C@@H]2SCCC[C@H]2SC[C@H]1S(=O)(=O)C1CCCC1    2.4
CO[C@@H]1[C@@H]2SCCC[C@@H]2SC[C@@H]1S(=O)(=O)C1CCCC1  1.3
CO[C@@H]1[C@@H]2SCCC[C@H]2SC[C@@H]1S(=O)(=O)C1CCCC1   0.0

### C14H11F3N2O2S3 (±0.3 kcal/mol)

isomer                                             ΔH relative to the lowest isomer listed (kcal/mol)
FC(F)(F)O[C@@]1(Sc2nccc3c2CS3)C[C@@H](S)Cc2ncoc21  1.3
FC(F)(F)O[C@@]1(Sc2nccc3c2CS3)C[C@H](S)Cc2ncoc21   0.0

### C6H10BrNO2 (±0.2 kcal/mol)

isomer                          ΔH relative to the lowest isomer listed (kcal/mol)
CN(C)[C@@H]1C[C@H](Br)C(=O)O1   1.1
CN(C)[C@@H]1C[C@@H](Br)C(=O)O1  0.0

### C19H26N2O2 (±0.3 kcal/mol)

isomer                                            ΔH relative to the lowest isomer listed (kcal/mol)
c1nc2ccc(NC[C@@H]3CCC[C@H]4CCCC[C@H]4OC3)cc2o1    0.9
c1nc2ccc(NC[C@@H]3CCC[C@H]4CCCC[C@@H]4OC3)cc2o1   0.7
c1nc2ccc(NC[C@@H]3CCC[C@@H]4CCCC[C@@H]4OC3)cc2o1  0.1
c1nc2ccc(NC[C@@H]3CCC[C@@H]4CCCC[C@H]4OC3)cc2o1   0.0

### C10H17NO3 (±0.2 kcal/mol)

isomer                                     ΔH relative to the lowest isomer listed (kcal/mol)
CC[C@@H]1CC[C@H](C(N)=O)[C@H](C(=O)O)C1    2.7
CC[C@@H]1CC[C@@H](C(N)=O)[C@@H](C(=O)O)C1  2.0
CC[C@@H]1CC[C@H](C(N)=O)[C@@H](C(=O)O)C1   1.4
CC[C@@H]1CC[C@@H](C(N)=O)[C@H](C(=O)O)C1   0.0